Calculated positions (Å), relaxed molecules. Atoms in no particular order

C1: at (0.046, -0.149, -0.744)
O2: at (-1.787, -1.990, -0.895)
H3: at (1.035, 0.662, 1.745)
C4: at (0.082, 0.603, 2.267)
H5: at (-2.023, 0.667, 1.844)
H6: at (0.012, -0.348, 2.792)
F7: at (0.053, 1.615, 3.215)
H8: at (2.027, 0.984, -3.008)
H9: at (-1.034, 1.792, 0.896)
H10: at (3.039, 0.045, -1.911)
C11: at (0.978, -0.046, -1.506)
C12: at (-1.081, 0.786, 1.313)
C13: at (2.089, 0.056, -2.442)
H14: at (2.076, -0.775, -3.143)
C15: at (-1.023, -0.218, 0.199)
N16: at (-1.949, -1.109, 0.171)
H17: at (-2.542, -2.573, -0.794)

Bonds of each atom but hydrogen, with their lengths:
C1: C11 1.208, C15 1.427
O2: N16 1.392, H17 0.959
C4: H3 1.088, H6 1.089, F7 1.387, C12 1.515
F7: C4 1.387
C11: C1 1.208, C13 1.456
C12: C4 1.515, H5 1.088, H9 1.090, C15 1.501
C13: H8 1.089, H10 1.088, C11 1.456, H14 1.087
C15: C1 1.427, C12 1.501, N16 1.285
N16: O2 1.392, C15 1.285

Double bond: C15=N16
Triple bond: C1#C11

C15=N16 Z: C1 and O2 on the same side

SMILES: CC#C/C(CCF)=N\O

Atoms in the order of the SMILES: C13, C11, C1, C15, C12, C4, F7, N16, O2


H1: at (2.907, 0.660, -1.160)
C2: at (0.270, -0.015, -0.647)
H3: at (3.252, 0.794, 2.686)
H4: at (-0.928, -0.798, 2.442)
C5: at (-2.956, -1.498, 0.020)
H6: at (-1.480, 0.701, 1.709)
H7: at (0.652, 1.616, 0.581)
O8: at (2.105, -1.086, 1.311)
C9: at (1.747, 0.075, 1.373)
H10: at (2.689, 0.093, -2.826)
H11: at (-2.662, -0.440, 2.356)
H12: at (-0.736, -1.797, -1.203)
C13: at (2.206, 0.995, 2.479)
H14: at (-0.564, 0.297, -3.097)
H15: at (2.073, 2.049, 2.242)
H16: at (-3.872, -1.390, 0.585)
O17: at (-0.528, 1.030, -1.155)
C18: at (-1.234, 0.710, -2.345)
O19: at (1.206, -0.451, -1.585)
H20: at (-3.016, -2.005, -0.933)
H21: at (1.724, 1.460, -2.225)
H22: at (-2.041, 0.006, -2.145)
N23: at (0.886, 0.645, 0.485)
C24: at (-0.520, -1.269, -0.276)
C25: at (2.182, 0.506, -1.960)
C26: at (-1.714, -0.357, 1.827)
H27: at (1.633, 0.765, 3.377)
C28: at (-1.793, -1.042, 0.493)
H29: at (-1.654, 1.644, -2.704)
H30: at (0.167, -1.892, 0.298)

Bonds of each atom but hydrogen, with their lengths:
C2: O17 1.410, O19 1.395, N23 1.448, C24 1.528
C5: H16 1.082, H20 1.081, C28 1.336
O8: C9 1.217
C9: O8 1.217, C13 1.510, N23 1.362
C13: H3 1.085, C9 1.510, H15 1.088, H27 1.090
O17: C2 1.410, C18 1.420
C18: H14 1.089, O17 1.420, H22 1.089, H29 1.085
O19: C2 1.395, C25 1.417
N23: C2 1.448, H7 1.003, C9 1.362
C24: C2 1.528, H12 1.088, C28 1.504, H30 1.091
C25: H1 1.091, H10 1.085, O19 1.417, H21 1.091
C26: H4 1.091, H6 1.090, H11 1.089, C28 1.502
C28: C5 1.336, C24 1.504, C26 1.502

Double bonds: C5=C28, O8=C9

SMILES: C=C(C)CC(NC(C)=O)(OC)OC

Atoms in the order of the SMILES: C5, C28, C26, C24, C2, N23, C9, C13, O8, O19, C25, O17, C18


N1: at (-1.706, 0.238, 0.675)
N2: at (-1.653, -0.104, -0.664)
C3: at (1.761, -1.030, 1.164)
H4: at (1.433, 0.903, -1.381)
H5: at (2.179, -1.705, 1.869)
C6: at (0.701, 0.655, -0.614)
H7: at (0.432, 1.581, -0.099)
H8: at (-2.516, -0.200, 1.081)
C9: at (-0.541, 0.090, -1.261)
H10: at (-0.872, -0.014, 1.194)
C11: at (1.305, -0.263, 0.355)
H12: at (-0.522, -0.149, -2.315)

Bonds of each atom but hydrogen, with their lengths:
N1: N2 1.383, H8 1.006, H10 1.014
N2: N1 1.383, C9 1.277
C3: H5 1.062, C11 1.204
C6: H4 1.089, H7 1.093, C9 1.510, C11 1.465
C9: N2 1.277, C6 1.510, H12 1.081
C11: C3 1.204, C6 1.465

Double bond: N2=C9
Triple bond: C3#C11

C9=N2 Z: C6 and N1 on the same side

SMILES: C#CC/C=N\N

Atoms in the order of the SMILES: C3, C11, C6, C9, N2, N1


C1: at (-1.212, 0.994, 0.959)
C2: at (0.144, -1.647, -0.654)
C3: at (0.409, -0.299, -0.439)
C4: at (1.169, -2.583, -0.559)
H5: at (-0.270, 1.680, -0.848)
C6: at (2.462, -2.177, -0.253)
C7: at (-0.690, 0.748, -0.466)
C8: at (1.708, 0.106, -0.134)
C9: at (2.731, -0.829, -0.041)
H10: at (0.956, -3.628, -0.732)
H11: at (3.735, -0.504, 0.190)
F12: at (-1.325, 3.332, 0.724)
N13: at (-2.624, 0.003, -2.072)
C14: at (-1.775, 0.352, -1.371)
C15: at (-2.028, 2.252, 1.099)
H16: at (1.919, 1.156, 0.028)
H17: at (3.257, -2.905, -0.184)
H18: at (-0.857, -1.967, -0.911)
F19: at (-2.391, 2.438, 2.372)
H20: at (-0.360, 1.096, 1.628)
H21: at (-1.815, 0.153, 1.298)
F22: at (-3.140, 2.230, 0.364)

Bonds of each atom but hydrogen, with their lengths:
C1: C7 1.537, C15 1.506, H20 1.088, H21 1.089
C2: C3 1.391, C4 1.391, H18 1.082
C3: C2 1.391, C7 1.518, C8 1.394
C4: C2 1.391, C6 1.389, H10 1.080
C6: C4 1.389, C9 1.391, H17 1.080
C7: C1 1.537, C3 1.518, H5 1.091, C14 1.467
C8: C3 1.394, C9 1.389, H16 1.083
C9: C6 1.391, C8 1.389, H11 1.080
F12: C15 1.342
N13: C14 1.155
C14: C7 1.467, N13 1.155
C15: C1 1.506, F12 1.342, F19 1.337, F22 1.333
F19: C15 1.337
F22: C15 1.333

Triple bond: N13#C14
Aromatic bonds: C2:C3, C2:C4, C3:C8, C4:C6, C6:C9, C8:C9

C7 [C@@H]: H5, C1, C3 clockwise seen from C14

SMILES: N#C[C@@H](CC(F)(F)F)c1ccccc1

Atoms in the order of the SMILES: N13, C14, C7, C1, C15, F19, F22, F12, C3, C8, C9, C6, C4, C2